**Computed reaction thermochemistry (isolated molecules, 298.15 K, ±0.6 kcal/mol)**

reaction: ΔH (kcal/mol); ΔG (kcal/mol); log10 K
3-propynylpyridine, CC#Cc1cccnc1 + nitric acid, O[N+](=O)[O-] = CC#Cc1cnccc1[N+](=O)[O-] + water, O: -24.6; -23.3; 17.1
3-propynylpyridine, CC#Cc1cccnc1 + chlorine, ClCl = CC#Cc1cnccc1Cl + hydrogen chloride, Cl: -28.8; -28.3; 20.7
3-propynylpyridine, CC#Cc1cccnc1 + chlorine, ClCl = ClCC#Cc1cccnc1 + hydrogen chloride, Cl: -23.6; -22.7; 16.7
3-propynylpyridine, CC#Cc1cccnc1 + nitric acid, O[N+](=O)[O-] = CC#Cc1cncc([N+](=O)[O-])c1 + water, O: -28.0; -26.6; 19.5
3-propynylpyridine, CC#Cc1cccnc1 + chlorine, ClCl = CC#Cc1cccnc1Cl + hydrogen chloride, Cl: -30.0; -29.5; 21.6
3-propynylpyridine, CC#Cc1cccnc1 + hydrogen, [H][H] = CC=Cc1cccnc1: -39.1; -29.5; 21.7
3-propynylpyridine, CC#Cc1cccnc1 + methane, C = 3-ethynylpyridine, C#Cc1cccnc1 + ethane, CC: 7.6; 7.8; -5.7
CS(=O)(=O)c1ccc(Cc2ccccc2)cn1 + chlorine, ClCl = CS(=O)(=O)c1ccc(Cc2ccccc2Cl)cn1 + hydrogen chloride, Cl: -29.9; -28.9; 21.2
CS(=O)(=O)c1ccc(Cc2ccccc2)cn1 + chlorine, ClCl = O=S(=O)(CCl)c1ccc(Cc2ccccc2)cn1 + hydrogen chloride, Cl: -23.5; -22.6; 16.6
CS(=O)(=O)c1ccc(Cc2ccccc2)cn1 + chlorine, ClCl = CS(=O)(=O)c1ccc(C(Cl)c2ccccc2)cn1 + hydrogen chloride, Cl: -27.1; -26.4; 19.4
CS(=O)(=O)c1ccc(Cc2ccccc2)cn1 + nitric acid, O[N+](=O)[O-] = CS(=O)(=O)c1ccc(Cc2ccccc2[N+](=O)[O-])cn1 + water, O: -28.4; -26.3; 19.3
CS(=O)(=O)c1ccc(Cc2ccccc2)cn1 + nitric acid, O[N+](=O)[O-] = CS(=O)(=O)c1ccc(Cc2cccc([N+](=O)[O-])c2)cn1 + water, O: -29.9; -28.1; 20.6
CS(=O)(=O)c1ccc(Cc2ccccc2)cn1 + chlorine, ClCl = CS(=O)(=O)c1ccc(Cc2ccc(Cl)cc2)cn1 + hydrogen chloride, Cl: -29.1; -28.4; 20.8
CS(=O)(=O)c1ccc(Cc2ccccc2)cn1 + methane, C = Cc1ccc(S(C)(=O)=O)nc1 + toluene, Cc1ccccc1: 2.5; -1.6; 1.2
C=CN(C)C[Si](C)(C)C + hydrogen bromide, Br = CN(CCBr)C[Si](C)(C)C: -11.3; -0.2; 0.1
C=CN(C)C[Si](C)(C)C + 1,3-butadiene, C=CC=C = CN(C[Si](C)(C)C)C1CC=CCC1: -33.7; -18.2; 13.3
C=CN(C)C[Si](C)(C)C + bromine, BrBr = CN(C[Si](C)(C)C)C(Br)CBr: -30.7; -18.9; 13.8
C=CN(C)C[Si](C)(C)C + water, O = CC(O)N(C)C[Si](C)(C)C: -11.5; 0.3; -0.2
C=CN(C)C[Si](C)(C)C + hydrogen bromide, Br = CC(Br)N(C)C[Si](C)(C)C: -20.9; -9.9; 7.3
C=CN(C)C[Si](C)(C)C + hydrogen chloride, Cl = CN(CCCl)C[Si](C)(C)C: -9.0; 2.0; -1.5
C=CN(C)C[Si](C)(C)C + hydrogen, [H][H] = CCN(C)C[Si](C)(C)C: -24.7; -15.8; 11.6
C=CN(C)C[Si](C)(C)C + hydrogen chloride, Cl = CC(Cl)N(C)C[Si](C)(C)C: -17.7; -6.7; 4.9